**Calculated reaction energies (gas phase, 298.15 K, ±0.5 to 1 kcal/mol)**

reaction	ΔH (kcal/mol)	ΔG (kcal/mol)
CC(=O)Oc1oc(Cl)cc1-c1ccccc1 + O -> CC(=O)O + Oc1oc(Cl)cc1-c1ccccc1	-2.4	-4.2
CC(=O)Oc1oc(Cl)cc1-c1ccccc1 + ClCl -> O=C(CCl)Oc1oc(Cl)cc1-c1ccccc1 + Cl	-22.1	-20.9
CC(=O)Oc1oc(Cl)cc1-c1ccccc1 + ClCl -> CC(=O)Oc1oc(Cl)cc1-c1cccc(Cl)c1 + Cl	-29.3	-28.6
CC(=O)Oc1oc(Cl)cc1-c1ccccc1 + O[N+](=O)[O-] -> CC(=O)Oc1oc(Cl)cc1-c1cccc([N+](=O)[O-])c1 + O	-31.0	-29.0
N#Cc1ccc(C(O)C=CCC(=O)O)cc1 + O -> NC(=O)c1ccc(C(O)C=CCC(=O)O)cc1	-16.3	-5.8
N#Cc1ccc(C(O)C=CCC(=O)O)cc1 + C=CC=C -> N#Cc1ccc(C(O)C2CC=CCC2CC(=O)O)cc1	-40.3	-25.3
N#Cc1ccc(C(O)C=CCC(=O)O)cc1 + C -> C=CCC(=O)O + CC(O)c1ccc(C#N)cc1	4.9	1.1
N#Cc1ccc(C(O)C=CCC(=O)O)cc1 + ClCl -> N#Cc1ccc(C(O)C=CC(Cl)C(=O)O)cc1 + Cl	-24.1	-24.1
CS(=O)(=O)C=NC(=O)Cc1ccncc1 + ClCl -> O=C(Cc1ccncc1)N=CS(=O)(=O)CCl + Cl	-22.1	-21.4
CS(=O)(=O)C=NC(=O)Cc1ccncc1 + ClCl -> CS(=O)(=O)C=NC(=O)Cc1ccncc1Cl + Cl	-29.3	-28.3
CS(=O)(=O)C=NC(=O)Cc1ccncc1 + [H][H] -> CS(=O)(=O)CNC(=O)Cc1ccncc1	-42.4	-33.6
CS(=O)(=O)C=NC(=O)Cc1ccncc1 + ClCl -> CS(=O)(=O)C=NC(=O)C(Cl)c1ccncc1 + Cl	-23.7	-23.0
CC(=O)NC(C)(N)O -> C=C(N)NC(C)=O + O	17.7	5.8
CC(=O)NC(C)(N)O + C -> CC + CC(N)(O)NC=O	9.3	9.1
CC(=O)NC(C)(N)O + ClCl -> CC(N)(O)NC(=O)CCl + Cl	-26.4	-25.4
CC(=O)NC(C)(N)O + O -> CC(=O)O + CC(N)(N)O	5.1	3.5
NCc1ccnc(CO)n1 + ClCl -> NC(Cl)c1ccnc(CO)n1 + Cl	-33.5	-32.6
NCc1ccnc(CO)n1 + O[N+](=O)[O-] -> NCc1nc(CO)ncc1[N+](=O)[O-] + O	-24.0	-22.2
NCc1ccnc(CO)n1 + ClCl -> NCc1cc(Cl)nc(CO)n1 + Cl	-30.9	-30.4
NCc1ccnc(CO)n1 + O[N+](=O)[O-] -> NCc1cc([N+](=O)[O-])nc(CO)n1 + O	-26.6	-25.5
COCNC(=O)C(N)N(C)C + ClCl -> COCNC(=O)C(N)(Cl)N(C)C + Cl	-31.8	-30.7
COCNC(=O)C(N)N(C)C + C -> CN(C)CN + COCNC(C)=O	7.4	3.9
COCNC(=O)C(N)N(C)C + C -> CC(N)N(C)C + COCNC=O	12.9	10.0
COCNC(=O)C(N)N(C)C + O -> CN(C)C(N)C(=O)O + COCN	8.7	6.9
C#Cc1c[nH]c2cc(Cc3ccccc3)ccc12 + ClCl -> C#Cc1c[nH]c2cc(Cc3ccccc3)cc(Cl)c12 + Cl	-28.1	-27.4
C#Cc1c[nH]c2cc(Cc3ccccc3)ccc12 + [H][H] -> C=Cc1c[nH]c2cc(Cc3ccccc3)ccc12	-40.0	-31.3
C#Cc1c[nH]c2cc(Cc3ccccc3)ccc12 + ClCl -> C#Cc1c[nH]c2c(Cl)c(Cc3ccccc3)ccc12 + Cl	-30.8	-30.0
C#Cc1c[nH]c2cc(Cc3ccccc3)ccc12 + C -> C#C + Cc1c[nH]c2cc(Cc3ccccc3)ccc12	9.2	8.7
CNc1cccc(C(=O)c2ccc3cnsc3c2)c1 + ClCl -> O=C(c1cccc(NCCl)c1)c1ccc2cnsc2c1 + Cl	-31.8	-30.9
CNc1cccc(C(=O)c2ccc3cnsc3c2)c1 + ClCl -> CNc1cc(C(=O)c2ccc3cnsc3c2)ccc1Cl + Cl	-30.6	-29.9
CNc1cccc(C(=O)c2ccc3cnsc3c2)c1 + NO -> CNc1cccc(C(=NO)c2ccc3cnsc3c2)c1 + O	-9.3	-7.8
CNc1cccc(C(=O)c2ccc3cnsc3c2)c1 + C -> CNc1cccc(C=O)c1 + Cc1ccc2cnsc2c1	7.0	3.4
CC(=O)OCC(=O)CN + [H][H] -> CC(=O)OCC(O)CN	-16.9	-7.7
CC(=O)OCC(=O)CN + CO -> COC(O)(CN)COC(C)=O	-12.1	1.4
CC(=O)OCC(=O)CN + ClCl -> NCC(=O)COC(=O)CCl + Cl	-22.8	-21.9
CC(=O)OCC(=O)CN + C#N -> CC(=O)OCC(O)(C#N)CN	-13.5	-1.5
Cc1cccc(Br)c1 + ClCl -> Cc1ccc(Cl)c(Br)c1 + Cl	-27.2	-26.7
Cc1cccc(Br)c1 + ClCl -> ClCc1cccc(Br)c1 + Cl	-26.6	-25.6
Cc1cccc(Br)c1 + O[N+](=O)[O-] -> Cc1cc(Br)cc([N+](=O)[O-])c1 + O	-29.4	-28.0
Cc1cccc(Br)c1 + ClCl -> Cc1cccc(Br)c1Cl + Cl	-27.9	-26.6
CC(=O)NCC=NCN + ClCl -> CC(=O)NCC=NC(N)Cl + Cl	-33.3	-32.6
CC(=O)NCC=NCN + ClCl -> CC(=O)NC(Cl)C=NCN + Cl	-29.7	-29.1
CC(=O)NCC=NCN + C -> CC=NCN + CNC(C)=O	5.6	2.6
CC(=O)NCC=NCN + [H][H] -> CC(=O)NCCNCN	-20.1	-10.6